**Calculated bond lengths and angles (isolated molecules, atoms numbered as in the SMILES, hydrogens last)**

O=[N+]([O-])[C@@H]1C[C@@H]2CC[C@@H]3CCC[C@]3(CCc3ccccc3)[C@@H]21

{"bond": "O1=N2", "length_angstrom": 1.220}
{"bond": "N2-O3", "length_angstrom": 1.224}
{"bond": "N2-C4", "length_angstrom": 1.489}
{"bond": "C4-C5", "length_angstrom": 1.522}
{"bond": "C5-C6", "length_angstrom": 1.548}
{"bond": "C6-C7", "length_angstrom": 1.515}
{"bond": "C7-C8", "length_angstrom": 1.520}
{"bond": "C8-C9", "length_angstrom": 1.527}
{"bond": "C9-C10", "length_angstrom": 1.528}
{"bond": "C10-C11", "length_angstrom": 1.544}
{"bond": "C11-C12", "length_angstrom": 1.546}
{"bond": "C12-C13", "length_angstrom": 1.548}
{"bond": "C13-C14", "length_angstrom": 1.545}
{"bond": "C14-C15", "length_angstrom": 1.530}
{"bond": "C15-C16", "length_angstrom": 1.505}
{"bond": "C16:C17", "length_angstrom": 1.396}
{"bond": "C17:C18", "length_angstrom": 1.389}
{"bond": "C18:C19", "length_angstrom": 1.392}
{"bond": "C19:C20", "length_angstrom": 1.390}
{"bond": "C20:C21", "length_angstrom": 1.392}
{"bond": "C13-C22", "length_angstrom": 1.547}
{"bond": "C22-C4", "length_angstrom": 1.550}
{"bond": "C22-C6", "length_angstrom": 1.563}
{"bond": "C13-C9", "length_angstrom": 1.547}
{"bond": "C21:C16", "length_angstrom": 1.393}

{"angle": "O1-N2-O3", "value_degrees": 125.3}
{"angle": "O1-N2-C4", "value_degrees": 118.4}
{"angle": "O3-N2-C4", "value_degrees": 116.3}
{"angle": "N2-C4-C5", "value_degrees": 119.6}
{"angle": "N2-C4-C22", "value_degrees": 120.5}
{"angle": "C5-C4-C22", "value_degrees": 90.8}
{"angle": "C4-C5-C6", "value_degrees": 86.3}
{"angle": "C5-C6-C7", "value_degrees": 120.4}
{"angle": "C5-C6-C22", "value_degrees": 89.4}
{"angle": "C7-C6-C22", "value_degrees": 118.5}
{"angle": "C6-C7-C8", "value_degrees": 112.0}
{"angle": "C7-C8-C9", "value_degrees": 111.0}
{"angle": "C8-C9-C10", "value_degrees": 111.0}
{"angle": "C8-C9-C13", "value_degrees": 111.6}

O=[N+]([O-])[C@@H]1C[C@H]2CC[C@@H]3CCC[C@@]3(CCc3ccccc3)[C@@H]21

{"bond": "O1=N2", "length_angstrom": 1.223}
{"bond": "N2-O3", "length_angstrom": 1.224}
{"bond": "N2-C4", "length_angstrom": 1.491}
{"bond": "C4-C5", "length_angstrom": 1.548}
{"bond": "C5-C6", "length_angstrom": 1.547}
{"bond": "C6-C7", "length_angstrom": 1.512}
{"bond": "C7-C8", "length_angstrom": 1.544}
{"bond": "C8-C9", "length_angstrom": 1.526}
{"bond": "C9-C10", "length_angstrom": 1.529}
{"bond": "C10-C11", "length_angstrom": 1.552}
{"bond": "C11-C12", "length_angstrom": 1.544}
{"bond": "C12-C13", "length_angstrom": 1.530}
{"bond": "C13-C14", "length_angstrom": 1.543}
{"bond": "C14-C15", "length_angstrom": 1.534}
{"bond": "C15-C16", "length_angstrom": 1.505}
{"bond": "C16:C17", "length_angstrom": 1.395}
{"bond": "C17:C18", "length_angstrom": 1.391}
{"bond": "C18:C19", "length_angstrom": 1.391}
{"bond": "C19:C20", "length_angstrom": 1.391}
{"bond": "C20:C21", "length_angstrom": 1.391}
{"bond": "C13-C22", "length_angstrom": 1.522}
{"bond": "C22-C4", "length_angstrom": 1.559}
{"bond": "C22-C6", "length_angstrom": 1.532}
{"bond": "C13-C9", "length_angstrom": 1.561}
{"bond": "C21:C16", "length_angstrom": 1.395}

{"angle": "O1-N2-O3", "value_degrees": 124.4}
{"angle": "O1-N2-C4", "value_degrees": 119.2}
{"angle": "O3-N2-C4", "value_degrees": 116.3}
{"angle": "N2-C4-C5", "value_degrees": 113.3}
{"angle": "N2-C4-C22", "value_degrees": 114.6}
{"angle": "C5-C4-C22", "value_degrees": 86.6}
{"angle": "C4-C5-C6", "value_degrees": 88.4}
{"angle": "C5-C6-C7", "value_degrees": 129.6}
{"angle": "C5-C6-C22", "value_degrees": 87.7}
{"angle": "C7-C6-C22", "value_degrees": 113.0}
{"angle": "C6-C7-C8", "value_degrees": 106.6}
{"angle": "C7-C8-C9", "value_degrees": 110.7}
{"angle": "C8-C9-C10", "value_degrees": 119.4}
{"angle": "C8-C9-C13", "value_degrees": 115.5}